# Conformers (computed, gas phase, atoms numbered as in the SMILES, hydrogens last, ±0.1 kcal/mol)

## COC(=O)CN(C)/C=C/S

conformer: shape | relative energy (kcal/mol)
- 1: C1-O2-C3-O4 0°; O2-C3-C5-N6 -178°; C3-C5-N6-C7 -70°; C5-N6-C8-C9 -156°; C8-C9-S10-H21 -113° | 0.00
- 2: C1-O2-C3-O4 1°; O2-C3-C5-N6 104°; C3-C5-N6-C7 71°; C5-N6-C8-C9 151°; C8-C9-S10-H21 118° | 1.14
- 3: C1-O2-C3-O4 0°; O2-C3-C5-N6 176°; C3-C5-N6-C7 68°; C5-N6-C8-C9 149°; C8-C9-S10-H21 4° | 2.54
- 4: C1-O2-C3-O4 -1°; O2-C3-C5-N6 160°; C3-C5-N6-C7 75°; C5-N6-C8-C9 -6°; C8-C9-S10-H21 -13° | 2.71
- 5: C1-O2-C3-O4 3°; O2-C3-C5-N6 38°; C3-C5-N6-C7 -84°; C5-N6-C8-C9 7°; C8-C9-S10-H21 -5° | 3.04

## COC(=O)CN(C)/C=C\S

- 1: C1-O2-C3-O4 -1°; O2-C3-C5-N6 178°; C3-C5-N6-C7 -68°; C5-N6-C8-C9 72°; C8-C9-S10-H21 18° | 0.00
- 2: C1-O2-C3-O4 2°; O2-C3-C5-N6 175°; C3-C5-N6-C7 79°; C5-N6-C8-C9 -7°; C8-C9-S10-H21 112° | 0.29
- 3: C1-O2-C3-O4 2°; O2-C3-C5-N6 -170°; C3-C5-N6-C7 79°; C5-N6-C8-C9 72°; C8-C9-S10-H21 16° | 0.80
- 4: C1-O2-C3-O4 0°; O2-C3-C5-N6 38°; C3-C5-N6-C7 73°; C5-N6-C8-C9 73°; C8-C9-S10-H21 15° | 1.52
- 5: C1-O2-C3-O4 -1°; O2-C3-C5-N6 -84°; C3-C5-N6-C7 -59°; C5-N6-C8-C9 75°; C8-C9-S10-H21 15° | 2.40